Deprotonation enthalpies (computed, gas phase, 298.15 K, from a machine-learned potential, ±0.02 eV)

CNC(=O)C(N)c1ccc(C#N)cc1

ion formed: atom | deprotonation enthalpy (eV)
CNC(=O)[C-](N)c1ccc(C#N)cc1: C | 14.913
C[N-]C(=O)C(N)c1ccc(C#N)cc1: N | 14.990
CNC(=O)C([NH-])c1ccc(C#N)cc1: N | 15.778

OCCC1C=COC=C1

[O-]CCC1C=COC=C1: O | 16.099